Calculated isomers (gas phase, 298.15 K)

C5H11NO4 (±0.02 eV):

isomer: relative enthalpy (eV)
- COC(=O)COCOCN: 0.850
- NCCOCOCC(=O)O: 0.551
- CC(=O)NCOCOCO: 0.292
- NCOCOCCC(=O)O: 0.251
- NCCOC(=O)OCCO: 0.196
- NCOC(=O)OCCCO: 0.000

C4H5ClF3NO2 (±0.02 eV):

- O=N[C@H](CCl)COC(F)(F)F: 2.954
- O=CN(CCl)COC(F)(F)F: 0.592
- N[C@H](C(=O)OCCl)C(F)(F)F: 0.529
- O=C(COC(F)(F)F)NCCl: 0.288
- O=C(O)[C@H](NCCl)C(F)(F)F: 0.261
- NC(=O)C[C@H](Cl)OC(F)(F)F: 0.000

C8H9N3S (±0.02 eV):

- Cc1ccc2snnc2c1CN: 1.164
- Cc1ccc2c(NN)nsc2c1: 1.085
- N#C[C@H]1CCNc2sncc2C1: 1.052
- CSc1cc(N)c2[nH]ncc2c1: 0.873
- NCc1ccc2nc(S)[nH]c2c1: 0.301
- NCc1nc2ccc(S)cc2[nH]1: 0.145
- CSc1nc2ccc(N)cc2[nH]1: 0.106
- CSc1ccc2nc(N)[nH]c2c1: 0.000

C12H12N2O3 (±0.012 eV):

- CC(=O)N[C@H]1C(=O)NC(=O)[C@@H]1c1ccccc1: 0.016
- CC(=O)N[C@H]1C(=O)NC(=O)[C@H]1c1ccccc1: 0.000

C9H10O2 (±0.009 eV):

- C#CC(=O)/C=C\[C@H](O)C(=C)C: 0.102
- C#CC(=O)/C=C/[C@H](O)C(=C)C: 0.000

C6H10BNO3 (±0.009 eV):

- O=C1N[C@H](C2CC2)[C@@H]1B(O)O: 0.023
- O=C1N[C@H](C2CC2)[C@H]1B(O)O: 0.000

C16H24ClN2O2P (±0.014 eV):

- COC[P@](C)CC(=O)c1ncnc2c1CC[C@H](C)C[C@H](Cl)C2: 0.329
- COC[P@](C)CC(=O)c1ncnc2c1CC[C@@H](C)C[C@@H](Cl)C2: 0.174
- COC[P@](C)CC(=O)c1ncnc2c1CC[C@H](C)C[C@@H](Cl)C2: 0.169
- COC[P@](C)CC(=O)c1ncnc2c1CC[C@@H](C)C[C@H](Cl)C2: 0.000

C7H12O2 (±0.008 eV):

- COC/C=C\CC(C)=O: 0.032
- COC/C=C/CC(C)=O: 0.000